Conformers (computed, gas phase, atoms numbered as in the SMILES, hydrogens last, from a machine-learned potential, ±0.4 kJ/mol)

CC(=O)O/C=C/c1ccc([N+](=O)[O-])cc1:

| conformer | shape | ΔE (kJ/mol) |
| --- | --- | --- |
| 1 | C1-C2-O4-C5 179°; C2-O4-C5-C6 178°; C5-C6-C7-C8 167°; C9-C10-N11-O12 -180° | 0.00 |
| 2 | C1-C2-O4-C5 179°; C2-O4-C5-C6 -1°; C5-C6-C7-C8 -158°; C9-C10-N11-O12 -180° | 14.45 |
| 3 | C1-C2-O4-C5 5°; C2-O4-C5-C6 -158°; C5-C6-C7-C8 19°; C9-C10-N11-O12 -1° | 29.66 |
| 4 | C1-C2-O4-C5 3°; C2-O4-C5-C6 -163°; C5-C6-C7-C8 -2°; C9-C10-N11-O12 -180° | 30.00 |

CC(=O)O/C=C\c1ccco1:

| conformer | shape | ΔE (kJ/mol) |
| --- | --- | --- |
| 1 | C1-C2-O4-C5 180°; C2-O4-C5-C6 -180°; C5-C6-C7-C8 1° | 0.00 |
| 2 | C1-C2-O4-C5 -179°; C2-O4-C5-C6 -179°; C5-C6-C7-C8 -180° | 5.71 |
| 3 | C1-C2-O4-C5 2°; C2-O4-C5-C6 -116°; C5-C6-C7-C8 -3° | 27.29 |

CC(=O)O/C=C/c1ccncc1:

| conformer | shape | ΔE (kJ/mol) |
| --- | --- | --- |
| 1 | C1-C2-O4-C5 -179°; C2-O4-C5-C6 -178°; C5-C6-C7-C8 8° | 0.00 |
| 2 | C1-C2-O4-C5 179°; C2-O4-C5-C6 0°; C5-C6-C7-C8 21° | 14.61 |
| 3 | C1-C2-O4-C5 -5°; C2-O4-C5-C6 158°; C5-C6-C7-C8 161° | 28.98 |
| 4 | C1-C2-O4-C5 0°; C2-O4-C5-C6 -169°; C5-C6-C7-C8 -171° | 29.12 |

CC(C)(C)/C=C\B(O)O:

| conformer | shape | ΔE (kJ/mol) |
| --- | --- | --- |
| 1 | C1-C2-C5-C6 1°; C5-C6-B7-O8 95°; C6-B7-O8-H21 -4°; C6-B7-O9-H22 -176° | 0.00 |
| 2 | C1-C2-C5-C6 43°; C5-C6-B7-O8 46°; C6-B7-O8-H21 178°; C6-B7-O9-H22 5° | 2.27 |
| 3 | C1-C2-C5-C6 60°; C5-C6-B7-O8 3°; C6-B7-O8-H21 180°; C6-B7-O9-H22 1° | 2.38 |